Conformers of Cc1scc2c1CC[C@@H]2/N=C\c1conc1[N+](=O)[O-], computed (isolated molecules, atoms numbered as in the SMILES, hydrogens last, machine-learned potential, ±0.4 kJ/mol)

conformer,shape,ΔE (kJ/mol)
1,C8-C9-N10-C11 148°; N10-C11-C12-C13 36°; N15-C16-N17-O18 172°,0.00
2,C8-C9-N10-C11 141°; N10-C11-C12-C13 -79°; N15-C16-N17-O18 -172°,8.09
3,C8-C9-N10-C11 103°; N10-C11-C12-C13 -39°; N15-C16-N17-O18 -4°,8.40
4,C8-C9-N10-C11 174°; N10-C11-C12-C13 -61°; N15-C16-N17-O18 -166°,9.67
5,C8-C9-N10-C11 143°; N10-C11-C12-C13 104°; N15-C16-N17-O18 179°,10.62